Computed electron affinities of radicals (gas phase, 298.15 K, ±0.4 kcal/mol)

| radical | anion | electron affinity (kcal/mol) |
| --- | --- | --- |
| NC(=O)[CH]C=CO | NC(=O)[CH-]C=CO | 26.0 |
| NC(=O)[CH]C=CCO | NC(=O)[CH-]C=CCO | 42.7 |
| NC(=O)[CH]C=CCl | NC(=O)[CH-]C=CCl | 44.5 |
| NC(=O)CC=C[O] | NC(=O)CC=C[O-] | 56.7 |
| [NH]C(=O)CC=CCl | [NH-]C(=O)CC=CCl | 71.4 |
| [NH]C(=O)CC=CCO | [NH-]C(=O)CC=CCO | 79.0 |
| [NH]C(=O)CC=CO | [NH-]C(=O)CC=CO | 80.9 |